# Computed geometry (isolated molecules, Å, at the energy minimum)

## COC(=O)c1nnn(C=O)n1, C4H4N4O3

15
C4H4N4O3
H 1.132 -4.045 -1.032
O -0.783 -3.891 -0.332
C 0.286 -3.473 -0.641
N 0.639 -2.094 -0.543
C 0.288 1.321 0.119
C -1.392 2.723 0.892
H -1.310 3.378 0.029
N -0.149 -1.118 -0.115
O 1.052 2.241 0.016
N 1.866 -1.684 -0.904
N 1.890 -0.409 -0.709
H -2.424 2.621 1.204
O -0.969 1.396 0.544
C 0.654 -0.078 -0.228
H -0.779 3.111 1.700

Rotational constants (GHz): 2.696, 0.647, 0.524

## COC(=O)c1nnnc(C(=O)Nc2nnc(Cl)s2)c1CCO, C10H9ClN6O4S

31
C10H9ClN6O4S
N -0.471 2.395 -1.641
C -3.101 0.855 0.324
H -5.348 -0.468 0.389
N -1.644 2.036 -1.149
N 2.957 0.825 -0.652
H -5.667 1.278 0.363
H -0.135 -2.258 0.090
C 1.920 0.176 -0.066
O -3.966 0.667 -0.659
N 5.215 1.066 -1.154
C -0.954 -1.989 0.759
N 6.446 0.498 -0.945
C -0.595 0.427 0.304
C 6.359 -0.555 -0.203
H -2.298 -2.694 -0.475
H -5.893 0.314 -1.124
O -2.187 -1.903 0.053
C 4.267 0.406 -0.556
H 2.755 1.631 -1.231
O 2.064 -0.833 0.604
Cl 7.711 -1.489 0.244
C -0.699 -0.622 1.373
N 0.620 1.782 -1.254
O -3.364 0.867 1.499
H -1.525 -0.370 2.032
S 4.771 -0.986 0.333
C -5.312 0.432 -0.218
C 0.581 0.808 -0.334
C -1.713 1.098 -0.204
H -1.014 -2.732 1.557
H 0.222 -0.664 1.945

Rotational constants (GHz): 0.753, 0.094, 0.086

## COC(=O)c1nnnc(N(C)C)c1Cl, C7H9ClN4O2

23
C7H9ClN4O2
C 0.015 0.118 1.269
C 0.202 -2.291 -2.827
H -0.529 -2.931 -2.347
N 0.215 -0.980 -2.196
N 0.204 -1.069 1.873
O 0.651 2.244 2.133
H 1.665 -0.394 -3.564
C -0.088 1.297 2.192
N 0.281 -2.148 1.131
C -1.177 2.200 4.033
H 1.296 0.822 -2.347
C 0.860 0.061 -2.986
H -0.066 -2.149 -3.872
H -0.263 2.261 4.618
Cl -0.566 1.736 -0.807
H -2.020 1.936 4.659
H 1.178 -2.778 -2.769
H -1.346 3.147 3.529
H 0.157 0.534 -3.670
C 0.173 -0.919 -0.843
O -1.070 1.139 3.072
N 0.287 -2.090 -0.182
C -0.058 0.253 -0.098

Rotational constants (GHz): 1.193, 0.416, 0.329

## COC(=O)c1nnnc(OC)c1NC(=O)Nc1nscc1Br, C10H9BrN6O4S

31
C10H9BrN6O4S
C 1.666 2.101 -1.365
O -0.131 -0.946 -1.822
H 2.363 0.390 4.071
H 0.759 -0.089 4.701
C 2.328 3.032 -2.225
C 0.030 -0.915 2.282
N 1.750 2.375 -0.081
C -2.375 -1.349 -0.554
O -2.627 -2.502 -1.153
O -2.781 -0.270 -0.904
H -3.484 -3.388 -2.743
H -4.352 -1.939 -2.162
N -2.045 -2.419 1.577
C 0.301 -0.001 -1.199
N 0.162 0.177 0.150
H 1.061 0.847 -2.853
C -3.380 -2.378 -2.365
C -0.459 -0.743 0.976
C 1.542 -0.311 3.981
N -1.508 -2.550 2.754
H 1.883 -1.332 4.128
O 1.053 -0.137 2.644
C -1.558 -1.524 0.689
H 3.480 4.866 -1.873
C 2.915 4.027 -1.505
H 0.731 0.896 0.589
Br 2.364 2.860 -4.085
N -0.476 -1.784 3.128
N 1.006 1.001 -1.859
S 2.619 3.759 0.146
H -2.837 -1.754 -3.070

Rotational constants (GHz): 0.319, 0.123, 0.092

## COC(=O)c1nnnc2c(/C=N/c3ccccc3)nnnc12, C13H9N7O2

31
C13H9N7O2
H -3.484 2.625 5.709
N -0.090 2.674 0.858
H 3.900 -1.919 -4.662
O -2.859 1.515 4.068
C 1.166 -0.804 -3.002
H 3.140 -1.387 -2.375
C 0.102 0.401 1.070
C 0.743 -0.909 -5.370
O -0.966 2.182 5.101
C 2.462 -1.280 -3.211
C 0.316 -0.596 -4.088
C 2.891 -1.567 -4.501
H 0.077 -0.760 -6.208
C 2.031 -1.392 -5.581
C 1.012 -1.189 -0.733
N 0.673 -0.467 -1.725
N 0.318 1.559 0.370
H 2.370 -1.615 -6.582
H -0.671 -0.197 -3.905
C -1.570 1.828 4.128
H -4.575 1.341 5.111
N -0.764 2.752 2.057
C -0.925 1.675 2.777
C -3.549 1.611 5.327
N -0.115 -1.812 2.667
N -0.594 -0.697 3.103
C 0.507 -0.882 0.614
H -3.107 0.922 6.040
C -0.471 0.414 2.323
N 0.429 -1.920 1.425
H 1.604 -2.103 -0.805

Rotational constants (GHz): 0.858, 0.117, 0.110

## COC(=O)c1nnnc2c(/C=N\c3ccccc3)nnnc12, C13H9N7O2

31
C13H9N7O2
C 2.735 -0.540 -1.558
H 1.838 -3.850 0.228
C -2.581 4.317 2.294
H -1.917 4.671 3.078
N -1.903 1.356 -0.881
H 4.380 -0.416 -0.186
C 1.288 -2.449 -1.292
C -0.931 1.192 1.336
C 3.518 -0.986 -0.500
C -1.304 -1.267 -1.318
H 3.810 -2.536 0.959
N -1.939 -0.545 -2.215
C -0.992 -0.711 -0.052
C 2.099 -2.923 -0.262
H 2.990 0.372 -2.077
H -1.823 -3.251 -2.084
H -3.615 4.368 2.609
C -1.103 2.664 1.602
C -1.292 0.623 0.095
N -0.197 -0.878 2.086
C 1.617 -1.268 -1.956
H 1.015 -0.937 -2.792
N -0.392 0.468 2.283
C 3.198 -2.180 0.142
N -0.467 -1.453 0.969
O -0.223 3.458 1.427
N -2.237 0.770 -1.976
H -2.419 4.895 1.389
C -0.985 -2.672 -1.710
N 0.163 -3.217 -1.671
O -2.329 2.924 2.035

Rotational constants (GHz): 0.523, 0.213, 0.184